# Bond dissociation enthalpies of C=CC(=N)CSC (computed, isolated molecules, 298.15 K, ±0.4 kcal/mol)

{"bond": "C-S", "radicals_formed": "[CH2]C(=N)C=C + C[S]", "bond_dissociation_enthalpy_kcal_per_mol": 65.6}
{"bond": "C-S", "radicals_formed": "C=CC(=N)C[S] + [CH3]", "bond_dissociation_enthalpy_kcal_per_mol": 74.4}
{"bond": "C-C", "radicals_formed": "C=C[C]=N + [CH2]SC", "bond_dissociation_enthalpy_kcal_per_mol": 81.5}
{"bond": "C-H", "radicals_formed": "C=CC(=N)[CH]SC + [H]", "bond_dissociation_enthalpy_kcal_per_mol": 85.9}
{"bond": "N-H", "radicals_formed": "C=CC(=[N])CSC + [H]", "bond_dissociation_enthalpy_kcal_per_mol": 92.0}
{"bond": "C-H", "radicals_formed": "[CH2]SCC(=N)C=C + [H]", "bond_dissociation_enthalpy_kcal_per_mol": 94.6}
{"bond": "C-C", "radicals_formed": "[CH]=C + CSC[C]=N", "bond_dissociation_enthalpy_kcal_per_mol": 102.2}
{"bond": "C-H", "radicals_formed": "C=[C]C(=N)CSC + [H]", "bond_dissociation_enthalpy_kcal_per_mol": 105.3}
{"bond": "C-H", "radicals_formed": "[CH]=CC(=N)CSC + [H]", "bond_dissociation_enthalpy_kcal_per_mol": 110.4}